Calculated positions (Å), a relaxed molecule. Atoms in no particular order

| atom | x (Å) | y (Å) | z (Å) |
| --- | --- | --- | --- |
| C1 | 1.548 | -1.412 | 0.469 |
| C2 | -1.339 | 1.220 | -1.627 |
| H3 | 3.502 | -2.242 | 0.709 |
| N4 | -0.061 | 0.990 | 1.512 |
| C5 | -0.486 | 0.054 | 0.401 |
| C6 | 3.014 | -1.454 | 0.145 |
| H7 | 3.161 | -1.606 | -0.924 |
| H8 | 1.306 | 0.326 | -0.770 |
| H9 | 3.453 | -0.488 | 0.399 |
| H10 | -3.300 | 0.101 | 0.620 |
| O11 | 1.053 | -2.101 | 1.334 |
| H12 | -0.962 | -0.763 | 0.955 |
| C13 | -2.824 | 1.047 | 0.360 |
| H14 | -0.414 | 1.042 | -2.155 |
| H15 | -2.631 | 1.578 | 1.291 |
| C16 | 0.694 | -0.482 | -0.373 |
| O17 | 1.133 | 1.065 | 1.653 |
| H18 | 0.325 | -1.064 | -1.221 |
| H19 | -2.114 | 1.757 | -2.156 |
| C20 | -1.542 | 0.798 | -0.378 |
| H21 | -3.514 | 1.632 | -0.243 |

Bonds of each atom but hydrogen, with their lengths:
C1: C6 1.502, O11 1.212, C16 1.518
C2: H14 1.080, H19 1.081, C20 1.334
N4: C5 1.514, O17 1.205
C5: N4 1.514, H12 1.096, C16 1.510, C20 1.508
C6: C1 1.502, H3 1.085, H7 1.090, H9 1.091
O11: C1 1.212
C13: H10 1.090, H15 1.089, C20 1.500, H21 1.087
C16: C1 1.518, C5 1.510, H8 1.089, H18 1.093
O17: N4 1.205
C20: C2 1.334, C5 1.508, C13 1.500

Double bonds: C1=O11, C2=C20, N4=O17

SMILES: C=C(C)[C@@H](CC(C)=O)N=O

Atoms in the order of the SMILES: C2, C20, C13, C5, C16, C1, C6, O11, N4, O17